**Deprotonation enthalpies, computed (gas phase, 298.15 K, ±2 kJ/mol)**

C=CSC(C=C)[N+](=O)[O-]:

ion formed,atom,deprotonation enthalpy (kJ/mol)
C=CS[C-](C=C)[N+](=O)[O-],C,1397

[N-]=[N+]=Cc1ccc(O)cc1:

ion formed,atom,deprotonation enthalpy (kJ/mol)
[N-]=[N+]=Cc1ccc([O-])cc1,O,1441

COCC=Cc1cccc(C(N)=O)c1:

ion formed,atom,deprotonation enthalpy (kJ/mol)
COCC=Cc1cccc(C([NH-])=O)c1,N,1470

O=C(CC1CC1)Nc1cccc(S)c1:

ion formed,atom,deprotonation enthalpy (kJ/mol)
O=C(CC1CC1)Nc1cccc([S-])c1,S,1410
O=C(CC1CC1)[N-]c1cccc(S)c1,N,1442
O=C([CH-]C1CC1)Nc1cccc(S)c1,C,1518

CSC1(C(C)(C)P(C)C)CCCCC1N:

ion formed,atom,deprotonation enthalpy (kJ/mol)
CSC1(C(C)(C)P(C)C)CCCCC1[NH-],N,1591